# Calculated reaction energies (isolated molecules, 298.15 K, ±3 kJ/mol)

| reaction | type | reaction enthalpy (kJ/mol) |
| --- | --- | --- |
| COCCB(C)C + C (methane) → CCB(C)C + COC (dimethyl ether) | exchange of groups with methane | 27.6 |
| COCCB(C)C + ClCl (chlorine) → COCC(Cl)B(C)C + Cl (hydrogen chloride) | chlorination of a saturated carbon | -124.3 |
| COc1ccc(CB(C)C)cc1 + ClCl (chlorine) → COc1ccc(CB(C)C)c(Cl)c1 + Cl (hydrogen chloride) | chlorination of the aromatic ring | -133.3 |
| C=C(C)CCOC(C)=O + ClCl (chlorine) → C=C(C)C(Cl)COC(C)=O + Cl (hydrogen chloride) | chlorination of a saturated carbon | -123.7 |
| C=C(C)CCOC(C)=O + Br (hydrogen bromide) → CC(=O)OCCC(C)(C)Br | addition of hydrogen bromide to the C=C bond | -76.4 |